**Effects of one substituent, computed (isolated molecules, 298.15 K, ±0.5 kcal/mol)**

Addition of methanol to the carbonyl group with CO:

substituent: molecule | product | reaction enthalpy (kcal/mol)
cyano: N#CCC(C=O)Oc1ccccc1 | COC(O)C(CC#N)Oc1ccccc1 | -15.6
H: CC(C=O)Oc1ccccc1 | COC(O)C(C)Oc1ccccc1 | -13.0
ethyl: CCCC(C=O)Oc1ccccc1 | CCCC(Oc1ccccc1)C(O)OC | -13.5
isopropyl: CC(C)CC(C=O)Oc1ccccc1 | COC(O)C(CC(C)C)Oc1ccccc1 | -12.4
methyl: CCC(C=O)Oc1ccccc1 | CCC(Oc1ccccc1)C(O)OC | -13.5
tert-butyl: CC(C)(C)CC(C=O)Oc1ccccc1 | COC(O)C(CC(C)(C)C)Oc1ccccc1 | -11.4

Deprotonation enthalpy:

substituent: molecule | product | deprotonation enthalpy (kcal/mol)
allyl: C=CCCC(=O)N(C)C | C=CC[CH-]C(=O)N(C)C | 371.5
formyl: CN(C)C(=O)CC=O | CN(C)C(=O)[CH-]C=O | 344.4
hydroxy: CN(C)C(=O)CO | CN(C)C(=O)[CH-]O | 373.7
tert-butyl: CN(C)C(=O)CC(C)(C)C | CN(C)C(=O)[CH-]C(C)(C)C | 371.6
4-nitrophenyl: CN(C)C(=O)Cc1ccc([N+](=O)[O-])cc1 | CN(C)C(=O)[CH-]c1ccc([N+](=O)[O-])cc1 | 339.5
nitro: CN(C)C(=O)C[N+](=O)[O-] | CN(C)C(=O)[CH-][N+](=O)[O-] | 340.3
methoxymethyl: COCCC(=O)N(C)C | COC[CH-]C(=O)N(C)C | 367.7
phenyl: CN(C)C(=O)Cc1ccccc1 | CN(C)C(=O)[CH-]c1ccccc1 | 357.8

Hydrolysis of the C(=O)-N bond with O:

substituent: molecule | product | reaction enthalpy (kcal/mol)
H: CC#CNC(=O)O | CC#CN + O=C(O)O | 3.3
trifluoromethyl: CC#CN(C(=O)O)C(F)(F)F | CC#CNC(F)(F)F + O=C(O)O | -4.8
cyanomethyl: CC#CN(CC#N)C(=O)O | CC#CNCC#N + O=C(O)O | 3.6
4-chlorophenyl: CC#CN(C(=O)O)c1ccc(Cl)cc1 | CC#CNc1ccc(Cl)cc1 + O=C(O)O | -0.8
dihydroxyboryl: CC#CN(B(O)O)C(=O)O | CC#CNB(O)O + O=C(O)O | 1.4
nitro: CC#CN(C(=O)O)[N+](=O)[O-] | CC#CN[N+](=O)[O-] + O=C(O)O | -7.1
4-cyanophenyl: CC#CN(C(=O)O)c1ccc(C#N)cc1 | CC#CNc1ccc(C#N)cc1 + O=C(O)O | -2.2